# Isomers, computed (gas phase, 298.15 K)

## C10H10BrNO (±1 kJ/mol)

isomer	relative enthalpy (kJ/mol)
C=C(Br)CO/C=C/c1ccncc1	1.8
C=C(Br)CO/C=C\c1ccncc1	0.0

## C11H16O (±2 kJ/mol)

isomer	relative enthalpy (kJ/mol)
CC#C[C@@H](C=O)/C=C/C(C)(C)C	50.3
C=CC[C@@H](C=O)/C=C/C1CCC1	49.5
C=C(C)[C@@H](C=O)/C=C/C1CCC1	40.9
CC(=O)C/C=C/C=C/C1CCC1	0.0

## C5H10BNO5 (±0.9 kJ/mol)

isomer	relative enthalpy (kJ/mol)
O=C(O)[C@@H]1CNCO[C@H]1B(O)O	7.7
O=C(O)[C@@H]1CNCO[C@@H]1B(O)O	0.0

## C3H4N6O2 (±0.9 kJ/mol)

isomer	relative enthalpy (kJ/mol)
NC(=O)c1nnn(/C=N/O)n1	0.0
NC(=O)c1nnn(/C=N\O)n1	0.0